## Electron affinities of radicals (calculated, isolated molecules, 298.15 K, ±0.5 kcal/mol)

{"radical": "N#C[CH]C(=S)OCC1CO1", "anion": "N#C[CH-]C(=S)OCC1CO1", "electron_affinity_kcal_per_mol": 73.1}
{"radical": "N#C[CH]C(=S)OCCl", "anion": "N#C[CH-]C(=S)OCCl", "electron_affinity_kcal_per_mol": 77.2}